## Computed electron affinities of radicals (gas phase, 298.15 K, from a machine-learned potential, ±1.9 kJ/mol)

radical: anion; electron affinity (kJ/mol)
CC(Cl)CC[NH]: CC(Cl)CC[NH-]; 102.8
[NH]C(=O)C1CCC(=O)O1: [NH-]C(=O)C1CCC(=O)O1; 335.8
NC(=O)[C]1CCC(=O)O1: NC(=O)[C-]1CCC(=O)O1; 153.8
NC(=O)C1C[CH]C(=O)O1: NC(=O)C1C[CH-]C(=O)O1; 206.3
[CH2]C(=O)CCCO: [CH2-]C(=O)CCCO; 233.5
CC(=O)[CH]CCO: CC(=O)[CH-]CCO; 212.6